Acidities of ONC1CCCCC1Cl, calculated (isolated molecules, 298.15 K, from a machine-learned potential, ±2 kJ/mol)

| ion formed | atom | deprotonation enthalpy (kJ/mol) |
| --- | --- | --- |
| [O-]NC1CCCCC1Cl | O | 1558 |
| O[N-]C1CCCCC1Cl | N | 1602 |